## Enthalpies of isomers of C8H11Cl, computed (gas phase, 298.15 K, from a machine-learned potential, ±0.19 kcal/mol)

isomer: ΔH relative to the lowest isomer listed (kcal/mol)
C#C[C@@H]1CCC[C@H](Cl)C1: 0.1
C#C[C@@H]1CCC[C@@H](Cl)C1: 0.0